**Computed deprotonation enthalpies (gas phase, 298.15 K, ±0.5 kcal/mol)**

CC(=O)OC1CC(C(C)(C)C)CCC1=O:

| ion formed | atom | deprotonation enthalpy (kcal/mol) |
| --- | --- | --- |
| CC(=O)O[C-]1CC(C(C)(C)C)CCC1=O | C | 357.2 |
| CC(=O)OC1CC(C(C)(C)C)C[CH-]C1=O | C | 361.9 |
| [CH2-]C(=O)OC1CC(C(C)(C)C)CCC1=O | C | 364.9 |

CN(C)CNC(=O)OCCO:

| ion formed | atom | deprotonation enthalpy (kcal/mol) |
| --- | --- | --- |
| CN(C)C[N-]C(=O)OCCO | N | 350.6 |
| CN(C)CNC(=O)OCC[O-] | O | 372.1 |

NC(CC1CC1)CC1CC1:

| ion formed | atom | deprotonation enthalpy (kcal/mol) |
| --- | --- | --- |
| [NH-]C(CC1CC1)CC1CC1 | N | 393.6 |